Distorted molecules, calculated positions (Å) and forces (eV/Å, ±0.009). Atoms in the order of the SMILES, hydrogens last

# NC/C=C\[C@@H]1C[C@@H]1B(O)O

Energy above the relaxed shape: 7.887 eV

atom	x (Å)	y (Å)	z (Å)	Fx (eV/Å)	Fy (eV/Å)	Fz (eV/Å)
N1	-2.373	0.154	0.776	1.042	-1.341	1.585
C2	-1.731	-1.247	0.786	0.808	-0.764	-4.261
C3	-0.310	-1.484	1.328	-0.003	4.577	-12.616
C4	0.737	-1.120	0.339	-0.527	-4.071	16.190
C5	0.746	-0.742	-0.907	3.074	-0.102	-4.693
C6	2.184	-0.284	-1.409	-15.503	-0.886	-12.035
C7	0.799	0.635	-1.254	1.264	2.394	-1.759
B8	0.718	1.944	-0.172	11.700	-4.085	-7.320
O9	-0.367	2.104	0.264	-6.665	5.558	5.374
O10	2.047	2.634	-0.162	-4.491	1.395	3.986
H11	-2.557	0.229	1.779	0.092	0.832	-0.042
H12	-3.320	0.034	0.438	0.067	-0.098	-0.500
H13	-2.370	-1.952	1.310	-0.494	-0.151	-0.536
H14	-1.563	-1.483	-0.454	-1.191	0.178	3.395
H15	-0.389	-1.636	2.250	1.279	-1.496	7.657
H16	1.657	-1.178	1.089	-0.871	0.327	-2.407
H17	0.304	-1.481	-1.495	-1.028	-0.629	-1.594
H18	2.239	-0.494	-2.668	0.308	0.384	3.919
H19	2.951	-0.203	-0.989	10.953	1.430	7.065
H20	0.169	0.710	-2.225	1.555	0.665	1.348
H21	-1.062	1.511	0.315	-2.587	-2.386	0.032
H22	1.855	3.291	0.659	1.216	-1.737	-2.787

# C#CC1=C[C@@H]1CC(C)=O

Energy above the relaxed shape: 1.568 eV

atom	x (Å)	y (Å)	z (Å)	Fx (eV/Å)	Fy (eV/Å)	Fz (eV/Å)
C1	2.177	-1.752	-1.658	-2.229	5.443	1.665
C2	1.802	-0.635	-1.328	-0.155	-0.199	-0.174
C3	1.227	0.630	-0.986	0.184	-1.298	0.339
C4	1.337	1.890	-0.704	-0.176	1.111	-0.245
C5	-0.057	1.332	-0.499	0.893	-0.003	-1.701
C6	-0.610	1.181	0.847	1.156	-6.611	-0.034
C7	-1.691	-0.092	0.727	6.436	0.417	1.347
C8	-1.075	-1.517	0.895	-3.523	3.198	5.576
O9	-2.802	0.173	0.591	-4.800	0.413	-0.756
H10	2.596	-2.589	-1.919	1.886	-4.075	-1.235
H11	1.929	2.811	-0.605	-0.319	-0.783	-0.169
H12	-0.849	1.407	-1.279	0.698	0.462	0.454
H13	0.119	0.877	1.633	-0.232	0.501	-0.665
H14	-1.187	1.922	1.133	-2.603	3.832	1.390
H15	-0.807	-1.547	2.061	-0.317	-0.138	-2.610
H16	-1.858	-2.173	0.712	-1.209	-1.522	-0.323
H17	-0.300	-1.640	0.318	4.312	-0.748	-2.859

# CSCOCOCc1ccc(C(F)(F)F)cc1

Energy above the relaxed shape: 0.498 eV

atom	x (Å)	y (Å)	z (Å)	Fx (eV/Å)	Fy (eV/Å)	Fz (eV/Å)
C1	0.585	-0.456	3.815	0.171	0.705	-0.288
S2	1.267	-1.173	2.321	0.371	-0.140	-0.080
C3	0.406	-2.762	2.352	-0.096	0.953	1.707
O4	-0.964	-2.612	2.081	-0.225	-0.978	-1.351
C5	-1.289	-2.885	0.711	1.647	1.411	0.218
O6	-0.763	-1.888	-0.173	-0.169	-2.015	0.611
C7	-1.363	-0.661	0.032	1.002	1.431	-1.342
C8	-0.617	0.363	-0.851	-2.098	-0.385	0.962
C9	-1.264	1.546	-1.164	0.137	1.664	-1.236
C10	-0.648	2.542	-1.965	0.917	-3.464	1.703
C11	0.656	2.281	-2.383	-0.059	1.683	-1.316
C12	1.325	3.326	-3.274	-0.665	-0.571	0.639
F13	1.146	4.552	-2.774	0.138	0.250	0.114
F14	2.617	3.102	-3.403	0.873	0.046	0.138
F15	0.836	3.354	-4.511	-0.462	-0.107	-0.394
C16	1.303	1.118	-2.100	-0.199	-1.425	0.903
C17	0.635	0.157	-1.304	3.035	-1.456	-0.499
H18	0.832	-1.005	4.700	0.404	-0.368	0.453
H19	0.984	0.565	3.884	-0.115	-0.360	0.033
H20	-0.483	-0.406	3.751	-0.590	0.112	-0.146
H21	0.475	-3.149	3.387	0.022	0.114	-0.546
H22	0.944	-3.410	1.697	0.098	-0.542	-0.714
H23	-0.876	-3.817	0.342	0.120	-0.162	0.252
H24	-2.340	-2.872	0.691	-1.392	-0.073	-0.111
H25	-1.215	-0.339	1.036	-0.162	0.187	1.018
H26	-2.417	-0.691	-0.222	-0.308	0.085	-0.042
H27	-2.277	1.718	-0.858	-0.345	-0.028	0.259
H28	-1.115	3.420	-2.202	-1.166	2.000	-0.538
H29	2.301	0.915	-2.457	-0.040	0.101	0.013
H30	1.182	-0.800	-1.037	-0.844	1.331	-0.416